## Bond strengths of C=C=COC(F)(F)F, calculated (isolated molecules, 298.15 K, ±0.02 eV)

bond: radicals formed | bond dissociation enthalpy (eV)
C-F: C=C=CO[C](F)F + fluorine atom, [F] | 5.523
C-H: C=C=[C]OC(F)(F)F + hydrogen atom, [H] | 4.321
C-H: [CH]=C=COC(F)(F)F + hydrogen atom, [H] | 3.844
C-O: [CH]=C=C + [O]C(F)(F)F | 3.614
C-O: C=C=C[O] + F[C](F)F | 3.418